Reaction enthalpies from bond strengths, calculated (gas phase, 298.15 K, bond dissociation enthalpies in kJ/mol, ±1.9 kJ/mol):

CCC(Br)CO + chlorine (ClCl) -> chloroethane (CCCl) + OCC(Cl)Br: ΔH -74.1 kJ/mol
  broken: C-C in CCC(Br)CO 379.7, Cl-Cl in chlorine (ClCl) 242.0
  formed: C-Cl in chloroethane (CCCl) 354.2, C-Cl in OCC(Cl)Br 341.6

CCCC(CO)CC(C)=O + bromine (BrBr) -> CC(=O)CC(Br)CO + CCCBr: ΔH -37.4 kJ/mol
  broken: C-C in CCCC(CO)CC(C)=O 365.0, Br-Br in bromine (BrBr) 192.5
  formed: C-Br in CC(=O)CC(Br)CO 296.1, C-Br in CCCBr 298.8

CCCC(CO)SC + hydrogen ([H][H]) -> methanol (CO) + CCCCSC: ΔH -14.4 kJ/mol
  broken: C-C in CCCC(CO)SC 339.1, H-H in hydrogen ([H][H]) 435.4
  formed: C-H in methanol (CO) 401.6, C-H in CCCCSC 387.3

CCCC(N)CO + methane (C) -> ethanol (CCO) + CCCCN: ΔH 33.5 kJ/mol
  broken: C-C in CCCC(N)CO 344.5, C-H in methane (C) 438.0
  formed: C-C in ethanol (CCO) 363.9, C-H in CCCCN 385.1

CN(C)CC(CN)CO + hydrogen fluoride (F) -> NCC(CO)CF + dimethylamine (CNC): ΔH 44.3 kJ/mol
  broken: C-N in CN(C)CC(CN)CO 335.5, F-H in hydrogen fluoride (F) 570.3
  formed: C-F in NCC(CO)CF 468.9, N-H in dimethylamine (CNC) 392.6